Computed proton affinities (isolated molecules, 298.15 K, ±2 kJ/mol)

**CC(=O)OC(C)CCCN**

{"ion_formed": "CC(=O)OC(C)CCC[NH3+]", "atom": "N", "proton_affinity_kj_per_mol": 979}
{"ion_formed": "CC(=[OH+])OC(C)CCCN", "atom": "O", "proton_affinity_kj_per_mol": 859}

**N#CC=CCc1ccccc1**

{"ion_formed": "[NH+]#CC=CCc1ccccc1", "atom": "N", "proton_affinity_kj_per_mol": 836}

**C=Cc1ccncc1CN**

{"ion_formed": "C=Cc1cc[nH+]cc1CN", "atom": "N", "proton_affinity_kj_per_mol": 968}
{"ion_formed": "C=Cc1ccncc1C[NH3+]", "atom": "N", "proton_affinity_kj_per_mol": 915}

**N=CB(O)O**

{"ion_formed": "[NH2+]=CB(O)O", "atom": "N", "proton_affinity_kj_per_mol": 903}
{"ion_formed": "N=CB(O)[OH2+]", "atom": "O", "proton_affinity_kj_per_mol": 724}

**C=CC(N)OC=CCCl**

{"ion_formed": "C=CC([NH3+])OC=CCCl", "atom": "N", "proton_affinity_kj_per_mol": 909}